**Calculated interaction energies (isolated molecules, molecules kept rigid in the shapes that they have in contact, zero with the same shapes far apart, machine-learned potential, ±0.004 eV)**

**[C-]#[N+]CC(C)=O and pyrrole (c1cc[nH]c1), C···C**

{"distance_angstrom": 2.77, "energy_ev": -0.214}
{"distance_angstrom": 2.97, "energy_ev": -0.369}
{"distance_angstrom": 3.17, "energy_ev": -0.404}
{"distance_angstrom": 3.37, "energy_ev": -0.384}
{"distance_angstrom": 3.57, "energy_ev": -0.341}
{"distance_angstrom": 3.87, "energy_ev": -0.271}
{"distance_angstrom": 4.17, "energy_ev": -0.211}
{"distance_angstrom": 4.67, "energy_ev": -0.138}
{"distance_angstrom": 5.17, "energy_ev": -0.093}
{"distance_angstrom": 6.17, "energy_ev": -0.047}
{"distance_angstrom": 7.17, "energy_ev": -0.028}
{"distance_angstrom": 9.17, "energy_ev": -0.011}

**C=C[C@@H](O)[SiH3] and acetonitrile (CC#N), H···N**

{"distance_angstrom": 1.63, "energy_ev": -0.109}
{"distance_angstrom": 1.83, "energy_ev": -0.248}
{"distance_angstrom": 2.03, "energy_ev": -0.279}
{"distance_angstrom": 2.23, "energy_ev": -0.262}
{"distance_angstrom": 2.43, "energy_ev": -0.229}
{"distance_angstrom": 2.73, "energy_ev": -0.176}
{"distance_angstrom": 3.03, "energy_ev": -0.131}
{"distance_angstrom": 3.53, "energy_ev": -0.081}
{"distance_angstrom": 4.03, "energy_ev": -0.052}
{"distance_angstrom": 5.03, "energy_ev": -0.024}
{"distance_angstrom": 6.03, "energy_ev": -0.012}
{"distance_angstrom": 8.03, "energy_ev": -0.005}